# Enthalpies of isomers (computed, isolated molecules, 298.15 K)

## C6H9NO3 (±1.9 kJ/mol)

isomer	ΔH relative to the lowest isomer listed (kJ/mol)
C/C(=C/CC(=O)O)C(N)=O	22.2
C[C@H](O)/C=C/C(=O)C(N)=O	113.0
CC(=O)N/C(C)=C\C(=O)O	0.0
N#CCCC(=O)CC(O)O	107.9
COCC(=O)C[C@H](O)C#N	213.0
N#CC[C@H](O)CC(=O)CO	140.4
COC(=O)/C=C(/C)C(N)=O	72.9
CC(=O)N/C=C(/C)C(=O)O	3.0
COC(C#N)(CC=O)OC	257.3
CC(=O)NC(=O)/C=C/CO	94.0
C=CCC/C(O)=C/[N+](=O)[O-]	427.7
N#C[C@H](O)CC(=O)CCO	158.4

## C6H11NO4S (±0.9 kJ/mol)

isomer	ΔH relative to the lowest isomer listed (kJ/mol)
CS(=O)(=O)[C@H]1C(=O)N[C@@H]1CCO	0.0
CS(=O)(=O)[C@H]1C(=O)N[C@H]1CCO	14.4

## C7H5N3O2S (±2 kJ/mol)

isomer	ΔH relative to the lowest isomer listed (kJ/mol)
O=[N+]([O-])c1ccc2nc(S)[nH]c2c1	10.0
C#Cc1cc(SC)nc([N+](=O)[O-])n1	250.4
Nc1ccc2ncsc2c1[N+](=O)[O-]	0.0

## C10H10O2S (±1 kJ/mol)

isomer	ΔH relative to the lowest isomer listed (kJ/mol)
C=C(C=O)CO/C=C/c1cccs1	6.8
C=C(C=O)CO/C=C\c1cccs1	0.0

## C15H20N2O (±3 kJ/mol)

isomer	ΔH relative to the lowest isomer listed (kJ/mol)
C[C@H]1CCCC[C@@H]1Oc1ccc2c(c1)ncn2C	31.2
O=C(N[C@H]1CN[C@H]2CCC[C@H]2C1)c1ccccc1	0.0

## C8H10BrNO2S (±2 kJ/mol)

isomer	ΔH relative to the lowest isomer listed (kJ/mol)
Cc1cccc(S(=O)(=O)NCBr)c1	0.0
CCNS(=O)(=O)c1cccc(Br)c1	14.0
CS(=O)(=O)c1cccc(NCBr)c1	8.8

## C13H23N3O3SSi (±1.3 kJ/mol)

isomer	ΔH relative to the lowest isomer listed (kJ/mol)
C[Si](C)(C)[C@@H]1C[C@@](O)(CNc2cc(S(N)(=O)=O)ccn2)C1	0.0
C[Si](C)(C)[C@@H]1C[C@](O)(CNc2cc(S(N)(=O)=O)ccn2)C1	6.7

## C9H9F2NO6 (±1.2 kJ/mol)

isomer	ΔH relative to the lowest isomer listed (kJ/mol)
COC(=O)C(F)(F)c1c(O/C=N\O)coc1CO	13.6
COC(=O)C(F)(F)c1c(O/C=N/O)coc1CO	0.0